Computed reaction enthalpies from bond strengths (gas phase, 298.15 K, bond dissociation enthalpies in kJ/mol, ±1.9 kJ/mol)

CC(=C=O)CCO + hydrogen chloride, Cl → O=C=C(Cl)CCO + methane, C
Broken: C-C in CC(=C=O)CCO 376.3, Cl-H in hydrogen chloride, Cl 431.1
Formed: C-Cl in O=C=C(Cl)CCO 328.4, C-H in methane, C 438.0
ΔH = 807.4 - 766.4 = 41.0 kJ/mol

O=C1CCC(=O)O1 + hydrogen bromide, Br → O=C1CC(Br)C(=O)O1 + hydrogen, [H][H]
Broken: C-H in O=C1CCC(=O)O1 396.0, Br-H in hydrogen bromide, Br 364.7
Formed: C-Br in O=C1CC(Br)C(=O)O1 248.4, H-H in hydrogen, [H][H] 435.4
ΔH = 760.7 - 683.8 = 76.9 kJ/mol